**Computed geometry (isolated molecules, Å, at the energy minimum)**

19
C8H6ClNO2S
C -0.56 -0.11 -0.76
H -0.75 -1.70 3.78
N 0.81 0.79 1.01
C -0.15 -1.33 2.95
C -0.27 0.23 -4.29
O -1.95 0.48 2.49
S -1.29 -0.60 1.83
C -0.03 0.36 -3.12
H 0.37 -2.14 2.46
H 0.54 -0.56 3.29
H 2.42 1.93 0.44
O -2.06 -1.64 1.21
Cl -0.59 0.07 -5.89
C -0.23 0.08 0.57
H -1.41 -0.72 -1.03
H 1.99 1.74 -2.00
C 0.24 0.50 -1.73
C 1.34 1.25 -1.29
C 1.58 1.36 0.08
SMILES: CS(=O)(=O)c1cc(C#CCl)ccn1

24
C8H6N4O4S2
O -5.28 -0.06 0.39
H -4.15 0.95 2.73
N 3.28 -1.39 -1.73
N 3.77 -0.76 0.52
N 5.07 -0.65 0.24
C 0.88 -0.18 -0.36
S -2.54 -1.52 0.78
C -2.72 0.11 0.32
C 4.57 -1.27 -2.00
C 5.47 -0.90 -1.00
C -4.24 1.72 1.97
H -1.34 1.60 -0.47
O 1.65 -1.27 -0.13
C 2.97 -1.12 -0.47
O 1.29 0.85 -0.82
C -0.54 -0.41 0.02
S -4.26 0.95 0.38
H 6.53 -0.80 -1.18
C -1.52 0.60 -0.10
H 4.90 -1.48 -3.01
H -3.42 2.42 2.01
N -0.95 -1.59 0.48
O -4.24 1.98 -0.61
H -5.19 2.23 2.06
SMILES: CS(=O)(=O)c1cc(C(=O)Oc2nccnn2)ns1

23
C7H6F4N2O3S
C 2.78 -0.72 1.08
F -1.80 -3.45 -1.55
S -1.49 1.63 0.96
C -0.50 -1.59 -1.06
H -2.47 -0.48 -1.03
O 1.68 1.42 1.28
C -1.43 -0.57 -0.74
N 0.52 -0.23 0.22
H -0.97 3.11 -0.78
C 1.64 0.29 0.89
F 3.83 -0.06 1.61
C -0.75 0.29 0.07
N 0.66 -1.39 -0.48
H 0.29 3.10 0.51
C -0.69 -2.78 -1.93
C -0.77 3.09 0.29
H 0.16 -3.45 -1.90
H -1.28 3.91 0.78
H 3.08 -1.20 0.15
O -1.12 1.51 2.33
F -0.89 -2.38 -3.21
F 2.37 -1.65 1.95
O -2.86 1.59 0.56
SMILES: CS(=O)(=O)c1cc(C(F)F)nn1C(=O)C(F)F

42
C16H20N2O2S2
H 1.80 3.00 -0.34
H -3.79 -4.76 -3.47
H 4.23 0.56 0.92
H 1.09 -0.46 -1.79
H 4.34 2.98 1.31
C 3.40 0.71 3.21
N -1.48 0.79 1.09
O -2.43 -2.48 -4.45
C -3.41 -4.10 -2.69
C 2.84 1.63 2.09
C -2.60 1.47 1.70
C -0.93 -0.39 -0.99
H -2.51 1.50 2.79
H 1.92 -0.73 2.46
C -3.69 -0.98 -1.13
C -1.81 0.07 -0.01
H -2.73 2.49 1.32
H 2.96 0.79 4.20
H 2.86 0.47 -1.06
H 4.49 0.76 3.29
S -3.40 -2.48 -3.40
H -4.75 -1.19 -1.22
H 2.81 3.80 1.66
C -2.79 -1.47 -2.09
C 3.25 2.86 1.32
C 2.73 2.47 -0.11
H 3.45 2.74 -0.88
C 0.49 -0.05 -0.97
C -3.19 -0.22 -0.10
H 3.57 -1.39 2.31
S -4.06 0.46 1.27
H -2.40 -4.38 -2.41
C 2.97 -0.48 2.30
H -4.08 -4.10 -1.83
H 1.76 1.64 2.22
H -0.79 -1.54 -2.82
C 2.45 0.92 -0.15
H -0.54 1.19 1.10
C -1.44 -1.17 -2.03
C 3.15 0.51 1.13
O -4.76 -2.11 -3.65
N 1.02 0.67 -0.06
SMILES: CS(=O)(=O)c1cc(/C=N/[C@H]2CC[C@@H]3CC[C@H]32)c2c(c1)SCN2